Conformers (calculated, gas phase, atoms numbered as in the SMILES, hydrogens last, ±0.1 kcal/mol):

**CC(C)(C)c1ncc(/N=N\c2nn[nH]n2)o1**

| conformer | shape | energy above the lowest (kcal/mol) |
| --- | --- | --- |
| 1 | C1-C2-C5-N6 -115°; C7-C8-N9-N10 177°; N9-N10-C11-N12 -74° | 0.00 |
| 2 | C1-C2-C5-N6 -37°; C7-C8-N9-N10 171°; N9-N10-C11-N12 -67° | 0.56 |

**CC(C)(C)c1ncc(OC(=O)c2cc[nH]c2)cn1**

| conformer | shape | energy above the lowest (kcal/mol) |
| --- | --- | --- |
| 1 | C1-C2-C5-N6 -122°; C7-C8-O9-C10 -127°; C8-O9-C10-O11 0°; O9-C10-C12-C13 0° | 0.00 |
| 2 | C1-C2-C5-N6 58°; C7-C8-O9-C10 60°; C8-O9-C10-O11 1°; O9-C10-C12-C13 -178° | 0.00 |
| 3 | C1-C2-C5-N6 180°; C7-C8-O9-C10 124°; C8-O9-C10-O11 0°; O9-C10-C12-C13 179° | 0.07 |
| 4 | C1-C2-C5-N6 -63°; C7-C8-O9-C10 -139°; C8-O9-C10-O11 -148°; O9-C10-C12-C13 17° | 6.24 |
| 5 | C1-C2-C5-N6 179°; C7-C8-O9-C10 135°; C8-O9-C10-O11 149°; O9-C10-C12-C13 170° | 6.48 |

**CC(C)(C)c1nccc(/C=N\O)n1**

| conformer | shape | energy above the lowest (kcal/mol) |
| --- | --- | --- |
| 1 | C1-C2-C5-N6 180°; C8-C9-C10-N11 180°; C10-N11-O12-H26 0°; hydrogen bond O12-H···N13 1.73 Å | 0.00 |
| 2 | C1-C2-C5-N6 59°; C8-C9-C10-N11 1°; C10-N11-O12-H26 180° | 1.41 |
| 3 | C1-C2-C5-N6 -121°; C8-C9-C10-N11 1°; C10-N11-O12-H26 180° | 1.55 |
| 4 | C1-C2-C5-N6 61°; C8-C9-C10-N11 -172°; C10-N11-O12-H26 179° | 5.83 |

**CC(C)(C)c1nccc(Sc2cc(C(=O)O)c[nH]2)n1**

| conformer | shape | energy above the lowest (kcal/mol) |
| --- | --- | --- |
| 1 | C1-C2-C5-N6 58°; C8-C9-S10-C11 158°; C9-S10-C11-C12 -142°; C12-C13-C14-O15 0°; C13-C14-O16-H32 -180°; hydrogen bond N18-H···N19 2.16 Å | 0.00 |
| 2 | C1-C2-C5-N6 175°; C8-C9-S10-C11 157°; C9-S10-C11-C12 -139°; C12-C13-C14-O15 -180°; C13-C14-O16-H32 180°; hydrogen bond N18-H···N19 2.20 Å | 0.07 |
| 3 | C1-C2-C5-N6 179°; C8-C9-S10-C11 172°; C9-S10-C11-C12 -99°; C12-C13-C14-O15 179°; C13-C14-O16-H32 180° | 0.32 |
| 4 | C1-C2-C5-N6 57°; C8-C9-S10-C11 -5°; C9-S10-C11-C12 95°; C12-C13-C14-O15 0°; C13-C14-O16-H32 -180° | 0.40 |
| 5 | C1-C2-C5-N6 120°; C8-C9-S10-C11 161°; C9-S10-C11-C12 -143°; C12-C13-C14-O15 0°; C13-C14-O16-H32 -180°; hydrogen bond N18-H···N19 2.17 Å | 0.55 |

**CC(C)(C)c1nccc2c1NCC[C@@H]2C(=O)Nc1cc[nH]c1**

| conformer | shape | energy above the lowest (kcal/mol) |
| --- | --- | --- |
| 1 | C1-C2-C5-N6 2°; C13-C14-C15-O16 52°; C14-C15-N17-C18 -180°; C15-N17-C18-C19 -180° | 0.00 |
| 2 | C1-C2-C5-N6 113°; C13-C14-C15-O16 79°; C14-C15-N17-C18 176°; C15-N17-C18-C19 178° | 1.86 |

**CC(C)(C)c1nccc2ccc(/N=N/c3cc[nH]c3)cc12**

| conformer | shape | energy above the lowest (kcal/mol) |
| --- | --- | --- |
| 1 | C1-C2-C5-N6 0°; C11-C12-N13-N14 5°; N13-N14-C15-C16 2° | 0.00 |
| 2 | C1-C2-C5-N6 0°; C11-C12-N13-N14 171°; N13-N14-C15-C16 -1° | 0.78 |
| 3 | C1-C2-C5-N6 118°; C11-C12-N13-N14 2°; N13-N14-C15-C16 -179° | 1.28 |